Bond strengths, computed (isolated molecules, 298.15 K, ±0.4 kcal/mol)

**NCCC=CCC=O**

bond	radicals formed	bond dissociation enthalpy (kcal/mol)
C-H	NCCC=[C]CC=O + hydrogen atom, [H]	108.9
C-H	NCC[C]=CCC=O + hydrogen atom, [H]	107.9
C-C	[CH2]CN + [CH]=CCC=O	102.6
N-H	[NH]CCC=CCC=O + hydrogen atom, [H]	100.8
C-C	[CH]=CCCN + [CH2]C=O	94.4
C-H	N[CH]CC=CCC=O + hydrogen atom, [H]	91.9
C-H	NCCC=CC[C]=O + hydrogen atom, [H]	89.6
C-N	amino radical, [NH2] + [CH2]CC=CCC=O	87.6
C-H	NC[CH]C=CCC=O + hydrogen atom, [H]	86.5
C-H	NCCC=C[CH]C=O + hydrogen atom, [H]	80.0
C-C	[CH2]C=CCCN + formyl radical, [CH]=O	69.3
C-C	[CH2]N + [CH2]C=CCC=O	69.0

**NCCC=CCCN**

bond	radicals formed	bond dissociation enthalpy (kcal/mol)
C-H	NCC[C]=CCCN + hydrogen atom, [H]	108.4
C-C	[CH2]CN + [CH]=CCCN	101.7
N-H	[NH]CCC=CCCN + hydrogen atom, [H]	100.9
C-H	N[CH]CC=CCCN + hydrogen atom, [H]	92.7
C-H	NC[CH]C=CCCN + hydrogen atom, [H]	87.3
C-N	amino radical, [NH2] + [CH2]CC=CCCN	86.3
C-C	[CH2]N + [CH2]C=CCCN	68.2

**NCCC=CCCl**

bond	radicals formed	bond dissociation enthalpy (kcal/mol)
C-H	NCCC=[C]CCl + hydrogen atom, [H]	109.7
C-H	NCC[C]=CCCl + hydrogen atom, [H]	108.4
C-C	[CH2]CN + [CH]=CCCl	102.8
N-H	[NH]CCC=CCCl + hydrogen atom, [H]	100.5
C-C	[CH]=CCCN + [CH2]Cl	99.9
C-H	N[CH]CC=CCCl + hydrogen atom, [H]	91.5
C-N	amino radical, [NH2] + [CH2]CC=CCCl	86.6
C-H	NC[CH]C=CCCl + hydrogen atom, [H]	86.5
C-H	NCCC=C[CH]Cl + hydrogen atom, [H]	84.2
C-Cl	[CH2]C=CCCN + chlorine atom, [Cl]	70.1
C-C	[CH2]N + [CH2]C=CCCl	68.2

**NCCC=CCF**

bond	radicals formed	bond dissociation enthalpy (kcal/mol)
C-H	NCCC=[C]CF + hydrogen atom, [H]	110.4
C-H	NCC[C]=CCF + hydrogen atom, [H]	108.3
C-C	[CH]=CCCN + [CH2]F	102.6
C-C	[CH2]CN + [CH]=CCF	102.5
N-H	[NH]CCC=CCF + hydrogen atom, [H]	100.0
C-F	[CH2]C=CCCN + fluorine atom, [F]	97.6
C-H	N[CH]CC=CCF + hydrogen atom, [H]	91.4
C-H	NC[CH]C=CCF + hydrogen atom, [H]	86.6
C-N	amino radical, [NH2] + [CH2]CC=CCF	86.5
C-H	NCCC=C[CH]F + hydrogen atom, [H]	84.8
C-C	[CH2]N + [CH2]C=CCF	68.5